Tautomers (computed, gas phase, 298.15 K, machine-learned potential, ±0.6 kcal/mol):

tautomer A	tautomer B	ΔH (A to B) (kcal/mol)	ΔG (A to B) (kcal/mol)
C=C(O)OCC(C(O)=NCC(C)(C)C)C(C)C	CC(=O)OCC(C(=O)NCC(C)(C)C)C(C)C	-41.8	-42.8
C=C(O)OCC(=C(O)NCC(C)(C)C)C(C)C	CC(=O)OCC(C(=O)NCC(C)(C)C)C(C)C	-54.2	-54.4
CC(=O)OCC(C(O)=NCC(C)(C)C)C(C)C	CC(=O)OCC(C(=O)NCC(C)(C)C)C(C)C	-16.2	-15.7
CC(=O)OCC(=C(O)NCC(C)(C)C)C(C)C	CC(=O)OCC(C(=O)NCC(C)(C)C)C(C)C	-23.1	-23.8
CC(=O)OCC(C(O)=NCN)C1CC1	CC(=O)OCC(C(=O)NCN)C1CC1	-10.5	-11.6
C=C(O)OCC(C(O)=NCN)C1CC1	CC(=O)OCC(C(=O)NCN)C1CC1	-38.1	-38.6
C=C(O)OCC(C(=O)NCN)C1CC1	CC(=O)OCC(C(=O)NCN)C1CC1	-26.4	-28.1
CC(=O)OCC(=C(O)NCN)C1CC1	CC(=O)OCC(C(=O)NCN)C1CC1	-20.5	-21.0
C=C(O)OCC(C(=O)NCN)N(C)C	CC(=O)OCC(C(=O)NCN)N(C)C	-25.8	-25.7
C=C(O)OCC(=C(O)NCN)N(C)C	CC(=O)OCC(C(=O)NCN)N(C)C	-50.3	-49.6
CC(=O)OCC(=C(O)NCN)N(C)C	CC(=O)OCC(C(=O)NCN)N(C)C	-21.4	-20.6
C=C(O)OCC(C(O)=NCN)N(C)C	CC(=O)OCC(C(=O)NCN)N(C)C	-38.4	-38.9
CC(=O)OCC(C)C(O)=NCC1CC1	CC(=O)OCC(C)C(=O)NCC1CC1	-13.5	-14.1
C=C(O)OCC(C)C(=O)NCC1CC1	CC(=O)OCC(C)C(=O)NCC1CC1	-26.7	-27.2
C=C(O)OCC(C)=C(O)NCC1CC1	CC(=O)OCC(C)C(=O)NCC1CC1	-51.5	-51.4
C=C(O)OCC(C)C(O)=NCC1CC1	CC(=O)OCC(C)C(=O)NCC1CC1	-38.9	-40.7